Molecules relaxed and distorted: calculated positions (Å); atoms in the order of the SMILES, hydrogens last

**C#CC/C=C/N(C)CCC=C**

915.5 kJ/mol higher:
26
positions
C 0.211 -0.959 -3.975
C -0.698 -0.073 -3.595
C -1.934 0.224 -2.871
C -1.987 0.317 -1.086
C -0.802 -0.382 -0.551
N -1.019 -0.821 0.844
C -1.986 0.131 1.521
C 0.517 -0.788 1.429
C 1.162 0.537 1.272
C 2.474 0.158 2.062
C 3.544 0.226 1.339
H 0.965 -1.166 -4.533
H -2.909 -0.156 -3.012
H -2.034 1.545 -2.969
H -2.656 0.808 -0.796
H -0.063 -0.927 -1.083
H -1.916 -0.368 2.802
H -2.937 -0.268 1.223
H -1.945 1.096 1.503
H 0.383 -1.268 2.323
H 0.816 -1.570 0.768
H 0.258 1.162 1.932
H 1.363 1.001 0.481
H 2.567 -0.004 3.205
H 4.665 0.159 1.871
H 3.588 0.702 0.294

Relaxed:
26
positions
C 0.159 -0.688 -4.011
C -0.804 -0.220 -3.457
C -1.966 0.347 -2.777
C -1.928 0.235 -1.274
C -0.992 -0.450 -0.602
N -0.944 -0.671 0.763
C -1.907 0.036 1.574
C 0.385 -0.808 1.330
C 1.174 0.502 1.418
C 2.514 0.290 2.046
C 3.677 0.448 1.416
H 1.003 -1.096 -4.510
H -2.863 -0.142 -3.167
H -2.050 1.398 -3.062
H -2.737 0.728 -0.752
H -0.184 -0.921 -1.150
H -1.769 -0.246 2.616
H -2.916 -0.244 1.271
H -1.819 1.127 1.489
H 0.285 -1.247 2.324
H 0.940 -1.519 0.717
H 0.600 1.223 2.005
H 1.294 0.918 0.415
H 2.518 -0.040 3.080
H 4.617 0.261 1.913
H 3.713 0.775 0.385

**O=C(/C=C\F)OCc1ccco1**

Relaxed:
19
positions
O -1.184 1.390 -0.566
C -0.930 0.455 -1.281
C -0.629 0.510 -2.722
C -0.610 1.623 -3.451
F -0.861 2.828 -2.963
O -0.888 -0.827 -0.861
C -1.145 -1.004 0.549
C 0.059 -0.754 1.370
C 0.543 0.347 1.996
C 1.777 -0.048 2.605
C 1.942 -1.358 2.298
O 0.907 -1.810 1.546
H -0.411 -0.417 -3.227
H -0.390 1.639 -4.508
H -1.459 -2.039 0.641
H -1.947 -0.334 0.849
H 0.080 1.318 1.999
H 2.443 0.558 3.191
H 2.702 -2.078 2.534

123.0 kJ/mol higher:
19
positions
O -1.184 1.390 -0.566
C -0.960 0.567 -1.195
C -0.629 0.510 -2.722
C -0.610 1.623 -3.451
F -0.861 2.828 -2.963
O -0.888 -0.827 -0.861
C -1.145 -1.004 0.549
C 0.059 -0.754 1.370
C 0.543 0.347 1.996
C 1.777 -0.048 2.605
C 1.942 -1.358 2.298
O 0.907 -1.810 1.546
H -0.411 -0.417 -3.227
H -0.390 1.639 -4.508
H -1.459 -2.039 0.641
H -1.947 -0.334 0.849
H 0.080 1.318 1.999
H 2.443 0.558 3.191
H 2.702 -2.078 2.534